Reaction enthalpies from bond strengths (computed, isolated molecules, 298.15 K, bond dissociation enthalpies in kcal/mol, machine-learned potential, ±0.6 kcal/mol)

C=CCCc1cccc(CN)c1 + OO (hydrogen peroxide) -> C=C(O)CCc1cccc(CN)c1 + O (water)
Broken: C-H in C=CCCc1cccc(CN)c1 107.6, O-O in OO (hydrogen peroxide) 50.1
Formed: C-O in C=C(O)CCc1cccc(CN)c1 109.9, H-O in O (water) 118.6
ΔH = 157.7 - 228.5 = -70.8 kcal/mol

C=Cc1cccc(CCC(=O)OC)c1 + [H][H] (hydrogen) -> COC(=O)CCc1ccccc1 + C=C (ethylene)
Broken: C-C in C=Cc1cccc(CCC(=O)OC)c1 116.1, H-H in [H][H] (hydrogen) 104.1
Formed: C-H in COC(=O)CCc1ccccc1 112.5, C-H in C=C (ethylene) 110.5
ΔH = 220.2 - 223.0 = -2.8 kcal/mol

C=Cc1cccc(CCC(C)(C)C)c1 + ClCl (chlorine) -> CC(C)(C)CCCl + C=Cc1cccc(Cl)c1
Broken: C-C in C=Cc1cccc(CCC(C)(C)C)c1 102.3, Cl-Cl in ClCl (chlorine) 57.8
Formed: C-Cl in CC(C)(C)CCCl 84.2, C-Cl in C=Cc1cccc(Cl)c1 96.9
ΔH = 160.1 - 181.1 = -21.0 kcal/mol

C=Cc1cccc(CCC(C)=O)c1 + C (methane) -> C=Cc1cccc(CCC)c1 + CC=O (acetaldehyde)
Broken: C-C in C=Cc1cccc(CCC(C)=O)c1 84.5, C-H in C (methane) 104.7
Formed: C-C in C=Cc1cccc(CCC)c1 90.1, C-H in CC=O (acetaldehyde) 89.1
ΔH = 189.2 - 179.2 = 10.0 kcal/mol

C=Cc1cccc(CCCN)c1 + [H][H] (hydrogen) -> CN (methylamine) + C=Cc1cccc(CC)c1
Broken: C-C in C=Cc1cccc(CCCN)c1 83.2, H-H in [H][H] (hydrogen) 104.1
Formed: C-H in CN (methylamine) 92.7, C-H in C=Cc1cccc(CC)c1 101.8
ΔH = 187.3 - 194.5 = -7.2 kcal/mol

C=Cc1cccc(CCCc2ccccc2)c1 + ClCl (chlorine) -> C=Cc1cccc(CCCCl)c1 + Clc1ccccc1 (chlorobenzene)
Broken: C-C in C=Cc1cccc(CCCc2ccccc2)c1 104.3, Cl-Cl in ClCl (chlorine) 57.8
Formed: C-Cl in C=Cc1cccc(CCCCl)c1 86.3, C-Cl in Clc1ccccc1 (chlorobenzene) 96.9
ΔH = 162.1 - 183.2 = -21.1 kcal/mol